Calculated conformers (gas phase, atoms numbered as in the SMILES, hydrogens last, ±0.4 kJ/mol)

**C1CS[C@@H]2[C@H](C1)CCC[C@H]1CCSCC[C@H]12**

conformer  shape                                 energy above the lowest (kJ/mol)
1          C16 on C4 equatorial; C7 on C5 axial  0.0
2          C16 on C4 axial; C7 on C5 equatorial  17.8
3          differs in other angles               18.2
4          differs in other angles               31.2

**CC(=O)OCOC(=S)CF**

conformer  shape                                                                                      energy above the lowest (kJ/mol)
1          C1-C2-O4-C5 179°; C2-O4-C5-O6 -81°; O4-C5-O6-C7 179°; C5-O6-C7-S8 3°; O6-C7-C9-F10 -178°   0.0
2          C1-C2-O4-C5 178°; C2-O4-C5-O6 -81°; O4-C5-O6-C7 -180°; C5-O6-C7-S8 1°; O6-C7-C9-F10 -19°   0.0
3          C1-C2-O4-C5 -180°; C2-O4-C5-O6 81°; O4-C5-O6-C7 80°; C5-O6-C7-S8 1°; O6-C7-C9-F10 -179°    0.1
4          C1-C2-O4-C5 -170°; C2-O4-C5-O6 138°; O4-C5-O6-C7 -77°; C5-O6-C7-S8 2°; O6-C7-C9-F10 24°    4.0
5          C1-C2-O4-C5 180°; C2-O4-C5-O6 179°; O4-C5-O6-C7 -179°; C5-O6-C7-S8 -1°; O6-C7-C9-F10 -26°  8.6

**C#CCC[C@@H](C=O)OC(F)(F)F**

conformer  shape                                                                                        energy above the lowest (kJ/mol)
1          C2-C3-C4-C5 -62°; C3-C4-C5-C6 174°; C4-C5-C6-O7 -57°; C4-C5-O8-C9 145°; C5-O8-C9-F10 175°    0.0
2          C2-C3-C4-C5 179°; C3-C4-C5-C6 175°; C4-C5-C6-O7 -71°; C4-C5-O8-C9 150°; C5-O8-C9-F10 -66°    3.7
3          C2-C3-C4-C5 58°; C3-C4-C5-C6 73°; C4-C5-C6-O7 -15°; C4-C5-O8-C9 113°; C5-O8-C9-F10 62°       5.2
4          C2-C3-C4-C5 -178°; C3-C4-C5-C6 -64°; C4-C5-C6-O7 -34°; C4-C5-O8-C9 106°; C5-O8-C9-F10 -178°  6.6
5          C2-C3-C4-C5 -179°; C3-C4-C5-C6 70°; C4-C5-C6-O7 -84°; C4-C5-O8-C9 157°; C5-O8-C9-F10 55°     7.3